Computed vibrations (isolated molecules, harmonic)

C[C@@]1(Br)c2c(S)cnc(C(=O)Oc3ccccn3)c2C[C@@H]1N, C15H14BrN3O2S:

Frequencies (harmonic, cm-1): 16, 27, 37, 52, 62, 80, 92, 142, 148, 159, 191, 206, 219, 254, 265, 273, 276, 284, 294, 316, 331, 364, 420, 445, 456, 478, 502, 510, 528, 559, 574, 593, 622, 632, 653, 706, 741, 748, 770, 800, 821, 842, 849, 879, 892, 907, 924, 951, 967, 981, 985, 1010, 1012, 1064, 1066, 1084, 1109, 1116, 1129, 1155, 1159, 1180, 1192, 1212, 1251, 1259, 1262, 1284, 1300, 1310, 1323, 1343, 1347, 1410, 1424, 1429, 1467, 1471, 1477, 1488, 1505, 1507, 1593, 1614, 1626, 1642, 1653, 1788, 2705, 3012, 3038, 3047, 3121, 3137, 3152, 3155, 3185, 3198, 3216, 3224, 3507, 3597
Zero-point energy: 708 kJ/mol
Entropy at 298.15 K (vibrations below 60 cm^-1 counted as 60): 619.7 J/(mol K)
Rotational constants (GHz): 0.460, 0.102, 0.093

C[C@@]1(C#CC(=O)O)CC[C@@H](/C(=N/O)C(F)F)C[C@H]1NC(N)=O, C13H17F2N3O4:

Frequencies (harmonic, cm-1): 19, 26, 30, 35, 43, 55, 71, 86, 97, 117, 144, 162, 177, 207, 224, 231, 249, 264, 273, 285, 297, 323, 345, 366, 406, 429, 447, 461, 503, 517, 520, 544, 546, 567, 604, 606, 612, 628, 650, 657, 670, 706, 734, 767, 790, 800, 823, 856, 907, 939, 967, 976, 990, 1021, 1030, 1038, 1091, 1092, 1116, 1139, 1141, 1164, 1170, 1183, 1192, 1206, 1230, 1252, 1296, 1298, 1316, 1348, 1361, 1365, 1379, 1380, 1387, 1391, 1400, 1414, 1420, 1433, 1437, 1479, 1490, 1490, 1505, 1511, 1520, 1629, 1716, 1776, 1783, 2295, 3031, 3032, 3041, 3052, 3058, 3058, 3086, 3099, 3107, 3131, 3140, 3177, 3569, 3604, 3681, 3763, 3848
Zero-point energy: 808 kJ/mol
Entropy at 298.15 K (vibrations below 60 cm^-1 counted as 60): 658.8 J/(mol K)
Rotational constants (GHz): 0.466, 0.134, 0.122

C[C@@]1(C#CC(=O)O)CC[C@@H](/C(=N\O)C(F)F)C[C@@H]1NC(N)=O, C13H17F2N3O4:

Frequencies (harmonic, cm-1): 16, 28, 35, 46, 60, 72, 81, 85, 99, 127, 149, 178, 188, 225, 227, 233, 240, 250, 275, 317, 324, 344, 364, 405, 412, 421, 438, 463, 471, 481, 498, 533, 561, 567, 579, 591, 604, 614, 629, 656, 669, 703, 738, 767, 781, 821, 834, 857, 903, 945, 982, 1005, 1010, 1016, 1026, 1037, 1069, 1082, 1108, 1122, 1135, 1163, 1170, 1179, 1194, 1204, 1221, 1249, 1292, 1293, 1315, 1338, 1357, 1366, 1376, 1383, 1389, 1398, 1404, 1414, 1420, 1429, 1462, 1489, 1493, 1501, 1504, 1505, 1543, 1637, 1689, 1763, 1787, 2294, 3031, 3038, 3043, 3048, 3060, 3088, 3096, 3106, 3113, 3123, 3130, 3140, 3578, 3592, 3712, 3764, 3836
Zero-point energy: 809 kJ/mol
Entropy at 298.15 K (vibrations below 60 cm^-1 counted as 60): 651.6 J/(mol K)
Rotational constants (GHz): 0.362, 0.185, 0.145

C[C@@]1(C#CC(=O)O)CC[C@@H](/C(=N\O)C(F)F)C[C@H]1NC(N)=O, C13H17F2N3O4:

Frequencies (harmonic, cm-1): 24, 31, 34, 43, 58, 65, 68, 88, 98, 135, 144, 160, 183, 203, 210, 232, 246, 277, 280, 286, 331, 352, 360, 397, 399, 439, 451, 464, 468, 502, 520, 542, 547, 569, 590, 604, 609, 612, 630, 660, 706, 715, 746, 767, 789, 805, 832, 866, 928, 942, 969, 978, 985, 1011, 1029, 1037, 1087, 1091, 1118, 1139, 1143, 1162, 1172, 1184, 1191, 1208, 1228, 1250, 1298, 1305, 1317, 1351, 1364, 1367, 1374, 1376, 1384, 1387, 1399, 1414, 1415, 1437, 1460, 1479, 1490, 1494, 1506, 1516, 1523, 1629, 1716, 1776, 1783, 2296, 3031, 3034, 3049, 3055, 3060, 3063, 3086, 3113, 3120, 3130, 3139, 3141, 3568, 3606, 3681, 3762, 3831
Zero-point energy: 809 kJ/mol
Entropy at 298.15 K (vibrations below 60 cm^-1 counted as 60): 655.1 J/(mol K)
Rotational constants (GHz): 0.443, 0.139, 0.130